# Enthalpies of isomers (computed, isolated molecules, 298.15 K, ±1 kJ/mol)

## C11H22N2O4S

isomer	ΔH relative to the lowest isomer listed (kJ/mol)
CO[C@H]1C[C@]2(OC)CCC[C@H](S(N)(=O)=O)[C@H]2CN1	0
CO[C@H]1C[C@]2(OC)CCC[C@@H](S(N)(=O)=O)[C@@H]2CN1	2
CO[C@H]1C[C@]2(OC)CCC[C@H](S(N)(=O)=O)[C@@H]2CN1	5
CO[C@H]1C[C@]2(OC)CCC[C@@H](S(N)(=O)=O)[C@H]2CN1	34

## C6H10BrOP

isomer	ΔH relative to the lowest isomer listed (kJ/mol)
CP(C)[C@H](C=O)/C=C\Br	0
CP(C)[C@H](C=O)/C=C/Br	7